## Heats of reaction, computed (isolated molecules, 298.15 K, ±3 kJ/mol)

reaction                                                                    type                                                   reaction enthalpy (kJ/mol)  Gibbs energy of reaction (kJ/mol)
O=CC1CCC(Cl)N1 + hydrogen peroxide, OO → O=C(O)C1CCC(Cl)N1 + water, O       oxidation of the C(=O)-H group with hydrogen peroxide  -369                        -363
O=CC1CCC(Cl)N1 + methylamine, CN → CN=CC1CCC(Cl)N1 + water, O               imine formation with methylamine                       -23                         -18
O=CC1CCC(Cl)N1 + chlorine, ClCl → O=CC1NC(Cl)CC1Cl + hydrogen chloride, Cl  chlorination of a saturated carbon                     -119                        -117
O=CC1CCC(Cl)N1 + water, O → OC(O)C1CCC(Cl)N1                                hydration of the carbonyl group                        -39                         10
O=CC1CCCCOC1 + chlorine, ClCl → O=CC1(Cl)CCCCOC1 + hydrogen chloride, Cl    chlorination of a saturated carbon                     -131                        -129
O=CC1CCCCOC1 + hydroxylamine, NO → ON=CC1CCCCOC1 + water, O                 oxime formation                                        -54                         -49
O=CC1CCCCOC1 + methanol, CO → COC(O)C1CCCCOC1                               addition of methanol to the carbonyl group             -58                         -1
O=CC1CCCCOC1 + hydrogen cyanide, C#N → N#CC(O)C1CCCCOC1                     addition of hydrogen cyanide to the carbonyl group     -64                         -15